Bond lengths and angles (calculated, gas phase, atoms numbered as in the SMILES, hydrogens last):

CS(=O)(=O)c1nc(C2CC2)cs1:

bond: length (Å)
C1-S2: 1.761
S2=O3: 1.428
S2=O4: 1.432
S2-C5: 1.768
C5:N6: 1.301
N6:C7: 1.373
C7-C8: 1.472
C8-C9: 1.508
C9-C10: 1.495
C7:C11: 1.371
C11:S12: 1.707
S12:C5: 1.712
C10-C8: 1.509
C1-H13: 1.086
C1-H14: 1.086
C1-H15: 1.088
C8-H16: 1.080
C9-H17: 1.079
C9-H18: 1.079
C10-H19: 1.079
C10-H20: 1.079
C11-H21: 1.077

angle: value (degrees)
C1-S2-O3: 108.3
C1-S2-O4: 109.4
C1-S2-C5: 102.3
O3-S2-O4: 120.7
O3-S2-C5: 108.9
O4-S2-C5: 105.6
S2-C5-N6: 123.2
S2-C5-S12: 120.5
N6-C5-S12: 116.4
C5-N6-C7: 110.1
N6-C7-C8: 119.9
N6-C7-C11: 114.2
C8-C7-C11: 126.0
C7-C8-C9: 119.0

CS(=O)(=O)c1nc(CN)cs1:

bond: length (Å)
C1-S2: 1.761
S2=O3: 1.428
S2=O4: 1.432
S2-C5: 1.768
C5:N6: 1.301
N6:C7: 1.371
C7-C8: 1.498
C8-N9: 1.458
C7:C10: 1.369
C10:S11: 1.707
S11:C5: 1.713
C1-H12: 1.086
C1-H13: 1.088
C1-H14: 1.086
C8-H15: 1.094
C8-H16: 1.091
N9-H17: 1.012
N9-H18: 1.010
C10-H19: 1.076

angle: value (degrees)
C1-S2-O3: 108.3
C1-S2-O4: 109.5
C1-S2-C5: 102.2
O3-S2-O4: 120.7
O3-S2-C5: 108.9
O4-S2-C5: 105.7
S2-C5-N6: 123.2
S2-C5-S11: 120.6
N6-C5-S11: 116.2
C5-N6-C7: 109.9
N6-C7-C8: 119.2
N6-C7-C10: 114.7
C8-C7-C10: 126.0
C7-C8-N9: 110.6

CS(=O)(=O)c1nc(Cc2ccccc2)cs1:

bond: length (Å)
C1-S2: 1.761
S2=O3: 1.428
S2=O4: 1.432
S2-C5: 1.769
C5:N6: 1.300
N6:C7: 1.372
C7-C8: 1.499
C8-C9: 1.510
C9:C10: 1.393
C10:C11: 1.391
C11:C12: 1.390
C12:C13: 1.391
C13:C14: 1.390
C7:C15: 1.369
C15:S16: 1.708
S16:C5: 1.714
C14:C9: 1.395
C1-H17: 1.086
C1-H18: 1.086
C1-H19: 1.088
C8-H20: 1.090
C8-H21: 1.090
C10-H22: 1.083
C11-H23: 1.081
C12-H24: 1.081
C13-H25: 1.081
C14-H26: 1.082
C15-H27: 1.077

angle: value (degrees)
C1-S2-O3: 108.3
C1-S2-O4: 109.7
C1-S2-C5: 102.0
O3-S2-O4: 120.7
O3-S2-C5: 108.8
O4-S2-C5: 105.7
S2-C5-N6: 123.0
S2-C5-S16: 120.6
N6-C5-S16: 116.4
C5-N6-C7: 110.1
N6-C7-C8: 119.3
N6-C7-C15: 114.3
C8-C7-C15: 126.4
C7-C8-C9: 111.5

CS(=O)(=O)c1nc(N)cs1:

bond: length (Å)
C1-S2: 1.761
S2=O3: 1.428
S2=O4: 1.432
S2-C5: 1.767
C5:N6: 1.304
N6:C7: 1.366
C7-N8: 1.385
C7:C9: 1.375
C9:S10: 1.707
S10:C5: 1.705
C1-H11: 1.088
C1-H12: 1.086
C1-H13: 1.086
N8-H14: 1.005
N8-H15: 1.007
C9-H16: 1.076

angle: value (degrees)
C1-S2-O3: 108.3
C1-S2-O4: 109.4
C1-S2-C5: 102.2
O3-S2-O4: 120.7
O3-S2-C5: 109.0
O4-S2-C5: 105.6
S2-C5-N6: 123.1
S2-C5-S10: 120.4
N6-C5-S10: 116.4
C5-N6-C7: 109.7
N6-C7-N8: 118.0
N6-C7-C9: 114.9
N8-C7-C9: 127.0
C7-C9-S10: 110.2

CSc1csc(Cc2ccccc2)n1:

bond: length (Å)
C1-S2: 1.796
S2-C3: 1.746
C3:C4: 1.366
C4:S5: 1.716
S5:C6: 1.726
C6-C7: 1.497
C7-C8: 1.511
C8:C9: 1.395
C9:C10: 1.388
C10:C11: 1.392
C11:C12: 1.389
C12:C13: 1.392
C6:N14: 1.302
N14:C3: 1.376
C13:C8: 1.392
C1-H15: 1.087
C1-H16: 1.088
C1-H17: 1.088
C4-H18: 1.075
C7-H19: 1.090
C7-H20: 1.089
C9-H21: 1.082
C10-H22: 1.081
C11-H23: 1.081
C12-H24: 1.081
C13-H25: 1.082

angle: value (degrees)
C1-S2-C3: 99.8
S2-C3-C4: 128.5
S2-C3-N14: 115.9
C4-C3-N14: 115.6
C3-C4-S5: 109.3
C4-S5-C6: 89.7
S5-C6-C7: 121.7
S5-C6-N14: 114.6
C7-C6-N14: 123.6
C6-C7-C8: 111.5
C7-C8-C9: 119.9
C7-C8-C13: 120.9
C9-C8-C13: 119.1
C8-C9-C10: 120.4